## Electron affinities of radicals (computed, isolated molecules, 298.15 K, ±0.6 kcal/mol)

| radical | anion | electron affinity (kcal/mol) |
| --- | --- | --- |
| [CH2]C(=O)OCNC(=O)C(N)c1ccccc1 | [CH2-]C(=O)OCNC(=O)C(N)c1ccccc1 | 49.8 |
| CC(=O)OC[N]C(=O)C(N)c1ccccc1 | CC(=O)OC[N-]C(=O)C(N)c1ccccc1 | 78.8 |
| CC(=O)OCNC(=O)[C](N)c1ccccc1 | CC(=O)OCNC(=O)[C-](N)c1ccccc1 | 36.9 |
| CC(C)(C)[C](N)C(=O)NCC1CC1 | CC(C)(C)[C-](N)C(=O)NCC1CC1 | 24.0 |
| CC(C)(C)C(N)C(=O)[N]CC1CC1 | CC(C)(C)C(N)C(=O)[N-]CC1CC1 | 68.9 |
| CC(C)(C)[C](N)C(=O)NCC=O | CC(C)(C)[C-](N)C(=O)NCC=O | 30.3 |
| CC(C)(C)C(N)C(=O)[N]CC=O | CC(C)(C)C(N)C(=O)[N-]CC=O | 78.6 |
| CC(C)(C)C(N)C(=O)N[CH]C=O | CC(C)(C)C(N)C(=O)N[CH-]C=O | 45.8 |
| CC(C)(C)[C](N)C(=O)NCCN | CC(C)(C)[C-](N)C(=O)NCCN | 26.4 |
| CC(C)(C)C(N)C(=O)[N]CCN | CC(C)(C)C(N)C(=O)[N-]CCN | 70.7 |